Computed deprotonation enthalpies (isolated molecules, 298.15 K, machine-learned potential, ±0.5 kcal/mol)

O=C(O)CC(=Cc1ccco1)C1CC1:

ion formed: atom; deprotonation enthalpy (kcal/mol)
O=C([O-])CC(=Cc1ccco1)C1CC1: O; 337.3
O=C(O)[CH-]C(=Cc1ccco1)C1CC1: C; 347.4

C=CC1CCCC(N)N1:

C=CC1CCCC(N)[N-]1: N; 381.4
C=CC1CCCC([NH-])N1: N; 388.7

C#CCCN(C=O)CC=C:

[C-]#CCCN(C=O)CC=C: C; 370.7

C#CC(=O)CC(=O)C(C)C:

C#CC(=O)[CH-]C(=O)C(C)C: C; 331.6
[C-]#CC(=O)CC(=O)C(C)C: C; 354.0
C#CC(=O)CC(=O)[C-](C)C: C; 358.0

CC(=O)Oc1ccc(C(F)(F)F)cn1:

[CH2-]C(=O)Oc1ccc(C(F)(F)F)cn1: C; 351.5